Heats of reaction, calculated (gas phase, 298.15 K, machine-learned potential, ±0.03 eV)

reaction	type	reaction enthalpy (eV)
CCCC(=O)c1cccc(Cl)c1 + C#N ⇌ CCCC(O)(C#N)c1cccc(Cl)c1	addition of hydrogen cyanide to the carbonyl group	-0.378
CCCC(=O)c1cccc(Cl)c1 + CN ⇌ CCCC(=NC)c1cccc(Cl)c1 + O	imine formation with methylamine	0.011
CCCC(=O)c1cccc(Cl)c1 + O[N+](=O)[O-] ⇌ CCCC(=O)c1cc(Cl)cc([N+](=O)[O-])c1 + O	nitration of the aromatic ring with nitric acid	-1.235
CCCC(=O)c1cccc(Cl)c1 + C ⇌ CCCC + O=Cc1cccc(Cl)c1	exchange of groups with methane	0.391
CCCC(=O)c1cccc(Cl)c1 + O[N+](=O)[O-] ⇌ CCCC(=O)c1ccc([N+](=O)[O-])c(Cl)c1 + O	nitration of the aromatic ring with nitric acid	-0.973
CCCC(=O)c1cccc(Cl)c1 + CO ⇌ CCCC(O)(OC)c1cccc(Cl)c1	addition of methanol to the carbonyl group	-0.316
CCCC(=O)c1cccc(Cl)c1 + ClCl ⇌ O=C(CCCCl)c1cccc(Cl)c1 + Cl	chlorination of a saturated carbon	-1.282
CCCC(=O)c1cccc(Cl)c1 + NO ⇌ CCCC(=NO)c1cccc(Cl)c1 + O	oxime formation	-0.442